## Bond lengths and angles of C[C@@H]([C@@H](Cl)C(C)(C)C)n1ncnn1, calculated (isolated molecules, atoms numbered as in the SMILES, hydrogens last)

bond: length (Å)
- C1-C2: 1.519
- C2-C3: 1.533
- C3-Cl4: 1.796
- C3-C5: 1.544
- C5-C6: 1.529
- C5-C7: 1.531
- C5-C8: 1.532
- C2-N9: 1.458
- N9:N10: 1.322
- N10:C11: 1.326
- C11:N12: 1.347
- N12:N13: 1.311
- N13:N9: 1.323

angle: value (degrees)
- C1-C2-C3: 113.3
- C1-C2-N9: 109.8
- C3-C2-N9: 113.9
- C2-C3-Cl4: 110.7
- C2-C3-C5: 118.0
- Cl4-C3-C5: 111.2
- C3-C5-C6: 113.9
- C3-C5-C7: 107.7
- C3-C5-C8: 108.5
- C6-C5-C7: 108.6
- C6-C5-C8: 109.7
- C7-C5-C8: 108.3
- C2-N9-N10: 124.7
- C2-N9-N13: 121.4